# Calculated enthalpies of isomers (gas phase, 298.15 K)

## C17H24N4S (±4 kJ/mol)

isomer                                              relative enthalpy (kJ/mol)
C#C[C@@H](CCC1CCCCC1)[C@H]1C[C@@H](/N=C/c2nnns2)C1  308.3
C(=N\c1ccc2c(n1)NCS2)/[C@@]12CCC[C@H]1CCCNCC2       0.0

## C14H19BrF3NOS (±1.3 kJ/mol)

isomer                                                        relative enthalpy (kJ/mol)
C[C@@]1(SC2CC2)C[C@@H](/C(Br)=C\[C@@H]2C[C@H]2OC(F)(F)F)CN1   9.4
C[C@@]1(SC2CC2)C[C@@H](/C(Br)=C\[C@@H]2C[C@@H]2OC(F)(F)F)CN1  7.0
C[C@@]1(SC2CC2)C[C@@H](/C(Br)=C/[C@@H]2C[C@@H]2OC(F)(F)F)CN1  3.6
C[C@@]1(SC2CC2)C[C@@H](/C(Br)=C/[C@H]2C[C@H]2OC(F)(F)F)CN1    0.0

## C11H17ClN2O4S2Si (±1.3 kJ/mol)

isomer                                           relative enthalpy (kJ/mol)
CC[Si@@](C)(C/C=N/O)[C@@](O)(CSc1scnc1Cl)C(=O)O  13.1
CC[Si@@](C)(C/C=N/O)[C@](O)(CSc1scnc1Cl)C(=O)O   11.3
CC[Si@@](C)(C/C=N\O)[C@@](O)(CSc1scnc1Cl)C(=O)O  10.1
CC[Si@@](C)(C/C=N\O)[C@](O)(CSc1scnc1Cl)C(=O)O   0.0

## C12H30NO2PSSi2 (±1.2 kJ/mol)

isomer                                                       relative enthalpy (kJ/mol)
C[P@@](C[Si](C)(C)C)[C@H]1C[C@]([Si](C)(C)C)(S(N)(=O)=O)C1   0.3
C[P@@](C[Si](C)(C)C)[C@H]1C[C@@]([Si](C)(C)C)(S(N)(=O)=O)C1  0.0

## C11H19N5O (±1.1 kJ/mol)

isomer                                    relative enthalpy (kJ/mol)
CC[C@@H]1C[C@@H](NO)C[C@@H](Nc2cnncn2)C1  8.4
CC[C@@H]1C[C@@H](NO)C[C@H](Nc2cnncn2)C1   6.3
CC[C@@H]1C[C@H](NO)C[C@@H](Nc2cnncn2)C1   1.4
CC[C@@H]1C[C@H](NO)C[C@H](Nc2cnncn2)C1    0.0

## C13H15N7OS (±1.3 kJ/mol)

isomer                                              relative enthalpy (kJ/mol)
c1snnc1COc1cc(/N=N/[C@@H]2C[C@H]3CCC[C@@H]32)nnn1   90.0
c1snnc1COc1cc(/N=N/[C@@H]2C[C@@H]3CCC[C@@H]32)nnn1  0.0